Calculated bond dissociation enthalpies (isolated molecules, 298.15 K, ±0.6 kcal/mol)

CS(=O)(=O)c1cccc(S(=O)(=O)NCC(=O)O)c1

| bond | radicals formed | bond dissociation enthalpy (kcal/mol) |
| --- | --- | --- |
| C-H | CS(=O)(=O)c1[c]ccc(S(=O)(=O)NCC(=O)O)c1 + hydrogen atom, [H] | 115.9 |
| C-H | CS(=O)(=O)c1cc[c]c(S(=O)(=O)NCC(=O)O)c1 + hydrogen atom, [H] | 115.6 |
| C-H | CS(=O)(=O)c1c[c]cc(S(=O)(=O)NCC(=O)O)c1 + hydrogen atom, [H] | 113.9 |
| C-H | CS(=O)(=O)c1[c]c(S(=O)(=O)NCC(=O)O)ccc1 + hydrogen atom, [H] | 113.2 |
| O-H | CS(=O)(=O)c1cccc(S(=O)(=O)NCC([O])=O)c1 + hydrogen atom, [H] | 112.6 |
| C-O | CS(=O)(=O)c1cccc(S(=O)(=O)NC[C]=O)c1 + hydroxyl radical, [OH] | 111.2 |
| N-H | CS(=O)(=O)c1cccc(S(=O)(=O)[N]CC(=O)O)c1 + hydrogen atom, [H] | 106.0 |
| C-H | [CH2]S(=O)(=O)c1cccc(S(=O)(=O)NCC(=O)O)c1 + hydrogen atom, [H] | 105.0 |
| C-C | [CH2]NS(=O)(=O)c1cccc(S(C)(=O)=O)c1 + O=[C]O | 88.6 |
| C-H | CS(=O)(=O)c1cccc(S(=O)(=O)N[CH]C(=O)O)c1 + hydrogen atom, [H] | 87.2 |
| C-N | CS(=O)(=O)c1cccc(S([NH])(=O)=O)c1 + [CH2]C(=O)O | 87.0 |
| C-S | CS(=O)(=O)c1c[c]ccc1 + O=C(O)CN[S](=O)=O | 86.1 |
| C-S | C[S](=O)=O + O=C(O)CNS(=O)(=O)c1c[c]ccc1 | 83.3 |
| N-S | CS(=O)(=O)c1cccc([S](=O)=O)c1 + [NH]CC(=O)O | 76.2 |
| C-S | methyl radical, [CH3] + O=C(O)CNS(=O)(=O)c1cccc([S](=O)=O)c1 | 73.8 |

CS(=O)(=O)c1cccc(S(=O)(=O)NCC2CC2)c1

| bond | radicals formed | bond dissociation enthalpy (kcal/mol) |
| --- | --- | --- |
| C-H | CS(=O)(=O)c1[c]ccc(S(=O)(=O)NCC2CC2)c1 + hydrogen atom, [H] | 115.0 |
| C-H | CS(=O)(=O)c1cc[c]c(S(=O)(=O)NCC2CC2)c1 + hydrogen atom, [H] | 114.9 |
| C-H | CS(=O)(=O)c1[c]c(S(=O)(=O)NCC2CC2)ccc1 + hydrogen atom, [H] | 114.9 |
| C-H | CS(=O)(=O)c1c[c]cc(S(=O)(=O)NCC2CC2)c1 + hydrogen atom, [H] | 113.6 |
| C-H | CS(=O)(=O)c1cccc(S(=O)(=O)NCC2[CH]C2)c1 + hydrogen atom, [H] | 109.3 |
| C-H | CS(=O)(=O)c1cccc(S(=O)(=O)NC[C]2CC2)c1 + hydrogen atom, [H] | 107.7 |
| C-H | [CH2]S(=O)(=O)c1cccc(S(=O)(=O)NCC2CC2)c1 + hydrogen atom, [H] | 104.5 |
| N-H | CS(=O)(=O)c1cccc(S(=O)(=O)[N]CC2CC2)c1 + hydrogen atom, [H] | 102.3 |
| C-C | [CH2]NS(=O)(=O)c1cccc(S(C)(=O)=O)c1 + [CH]1CC1 | 95.5 |
| C-H | CS(=O)(=O)c1cccc(S(=O)(=O)N[CH]C2CC2)c1 + hydrogen atom, [H] | 93.5 |
| C-N | CS(=O)(=O)c1cccc(S([NH])(=O)=O)c1 + [CH2]C1CC1 | 89.0 |
| C-S | CS(=O)(=O)c1c[c]ccc1 + O=[S](=O)NCC1CC1 | 84.9 |
| C-S | C[S](=O)=O + O=S(=O)(NCC1CC1)c1c[c]ccc1 | 82.6 |
| N-S | CS(=O)(=O)c1cccc([S](=O)=O)c1 + [NH]CC1CC1 | 76.4 |
| C-S | methyl radical, [CH3] + O=[S](=O)c1cccc(S(=O)(=O)NCC2CC2)c1 | 72.7 |

CS(=O)(=O)c1cccc(S(=O)(=O)NCCO)c1

| bond | radicals formed | bond dissociation enthalpy (kcal/mol) |
| --- | --- | --- |
| C-H | CS(=O)(=O)c1[c]c(S(=O)(=O)NCCO)ccc1 + hydrogen atom, [H] | 115.2 |
| C-H | CS(=O)(=O)c1cc[c]c(S(=O)(=O)NCCO)c1 + hydrogen atom, [H] | 114.9 |
| C-H | CS(=O)(=O)c1[c]ccc(S(=O)(=O)NCCO)c1 + hydrogen atom, [H] | 114.4 |
| C-H | CS(=O)(=O)c1c[c]cc(S(=O)(=O)NCCO)c1 + hydrogen atom, [H] | 113.6 |
| O-H | CS(=O)(=O)c1cccc(S(=O)(=O)NCC[O])c1 + hydrogen atom, [H] | 106.4 |
| C-H | [CH2]S(=O)(=O)c1cccc(S(=O)(=O)NCCO)c1 + hydrogen atom, [H] | 102.9 |
| N-H | CS(=O)(=O)c1cccc(S(=O)(=O)[N]CCO)c1 + hydrogen atom, [H] | 102.1 |
| C-O | [CH2]CNS(=O)(=O)c1cccc(S(C)(=O)=O)c1 + hydroxyl radical, [OH] | 96.5 |
| C-H | CS(=O)(=O)c1cccc(S(=O)(=O)N[CH]CO)c1 + hydrogen atom, [H] | 95.3 |
| C-H | CS(=O)(=O)c1cccc(S(=O)(=O)NC[CH]O)c1 + hydrogen atom, [H] | 93.9 |
| C-N | CS(=O)(=O)c1cccc(S([NH])(=O)=O)c1 + [CH2]CO | 92.7 |
| C-S | CS(=O)(=O)c1c[c]ccc1 + O=[S](=O)NCCO | 85.0 |
| C-C | [CH2]NS(=O)(=O)c1cccc(S(C)(=O)=O)c1 + [CH2]O | 84.3 |
| C-S | C[S](=O)=O + O=S(=O)(NCCO)c1c[c]ccc1 | 82.8 |
| N-S | CS(=O)(=O)c1cccc([S](=O)=O)c1 + [NH]CCO | 75.7 |
| C-S | methyl radical, [CH3] + O=[S](=O)c1cccc(S(=O)(=O)NCCO)c1 | 72.6 |

CS(=O)(=O)c1cccc(S(=O)(=O)NC[N+](=O)[O-])c1

| bond | radicals formed | bond dissociation enthalpy (kcal/mol) |
| --- | --- | --- |
| C-H | CS(=O)(=O)c1[c]c(S(=O)(=O)NC[N+](=O)[O-])ccc1 + hydrogen atom, [H] | 116.1 |
| C-H | CS(=O)(=O)c1cc[c]c(S(=O)(=O)NC[N+](=O)[O-])c1 + hydrogen atom, [H] | 114.2 |
| C-H | CS(=O)(=O)c1[c]ccc(S(=O)(=O)NC[N+](=O)[O-])c1 + hydrogen atom, [H] | 114.2 |
| C-H | CS(=O)(=O)c1c[c]cc(S(=O)(=O)NC[N+](=O)[O-])c1 + hydrogen atom, [H] | 113.9 |
| N-H | CS(=O)(=O)c1cccc(S(=O)(=O)[N]C[N+](=O)[O-])c1 + hydrogen atom, [H] | 108.2 |
| C-H | [CH2]S(=O)(=O)c1cccc(S(=O)(=O)NC[N+](=O)[O-])c1 + hydrogen atom, [H] | 104.3 |
| C-H | CS(=O)(=O)c1cccc(S(=O)(=O)N[CH][N+](=O)[O-])c1 + hydrogen atom, [H] | 91.7 |
| C-N | CS(=O)(=O)c1cccc(S([NH])(=O)=O)c1 + [CH2][N+](=O)[O-] | 91.1 |
| C-S | CS(=O)(=O)c1c[c]ccc1 + O=[N+]([O-])CN[S](=O)=O | 86.2 |
| C-S | C[S](=O)=O + O=[N+]([O-])CNS(=O)(=O)c1c[c]ccc1 | 82.4 |
| N-S | CS(=O)(=O)c1cccc([S](=O)=O)c1 + [NH]C[N+](=O)[O-] | 74.4 |
| C-S | methyl radical, [CH3] + O=[N+]([O-])CNS(=O)(=O)c1cccc([S](=O)=O)c1 | 73.1 |
| C-N | [CH2]NS(=O)(=O)c1cccc(S(C)(=O)=O)c1 + O=[N+][O-] | 57.0 |

CSCNS(=O)(=O)c1cccc(Br)c1

| bond | radicals formed | bond dissociation enthalpy (kcal/mol) |
| --- | --- | --- |
| C-H | CSCNS(=O)(=O)c1[c]c(Br)ccc1 + hydrogen atom, [H] | 115.4 |
| C-H | CSCNS(=O)(=O)c1[c]ccc(Br)c1 + hydrogen atom, [H] | 115.0 |
| C-H | CSCNS(=O)(=O)c1cc[c]c(Br)c1 + hydrogen atom, [H] | 114.4 |
| C-H | CSCNS(=O)(=O)c1c[c]cc(Br)c1 + hydrogen atom, [H] | 113.3 |
| N-H | CSC[N]S(=O)(=O)c1cccc(Br)c1 + hydrogen atom, [H] | 101.3 |
| C-H | [CH2]SCNS(=O)(=O)c1cccc(Br)c1 + hydrogen atom, [H] | 95.6 |
| C-H | CS[CH]NS(=O)(=O)c1cccc(Br)c1 + hydrogen atom, [H] | 91.6 |
| C-S | CSCN[S](=O)=O + Brc1c[c]ccc1 | 84.5 |
| C-N | [CH2]SC + [NH]S(=O)(=O)c1cccc(Br)c1 | 82.7 |
| C-Br | CSCNS(=O)(=O)c1c[c]ccc1 + bromine atom, [Br] | 81.6 |
| N-S | CSC[NH] + O=[S](=O)c1cccc(Br)c1 | 74.4 |
| C-S | methyl radical, [CH3] + O=S(=O)(NC[S])c1cccc(Br)c1 | 74.2 |
| C-S | C[S] + [CH2]NS(=O)(=O)c1cccc(Br)c1 | 69.0 |

CSCNS(=O)(=O)c1cccc(C(C)C)c1

| bond | radicals formed | bond dissociation enthalpy (kcal/mol) |
| --- | --- | --- |
| C-H | CSCNS(=O)(=O)c1[c]ccc(C(C)C)c1 + hydrogen atom, [H] | 114.6 |
| C-H | CSCNS(=O)(=O)c1[c]c(C(C)C)ccc1 + hydrogen atom, [H] | 113.4 |
| C-H | CSCNS(=O)(=O)c1c[c]cc(C(C)C)c1 + hydrogen atom, [H] | 113.0 |
| C-H | CSCNS(=O)(=O)c1cc[c]c(C(C)C)c1 + hydrogen atom, [H] | 112.9 |
| N-H | CSC[N]S(=O)(=O)c1cccc(C(C)C)c1 + hydrogen atom, [H] | 104.5 |
| C-C | CSCNS(=O)(=O)c1c[c]ccc1 + isopropyl radical, C[CH]C | 102.0 |
| C-H | [CH2]C(C)c1cccc(S(=O)(=O)NCSC)c1 + hydrogen atom, [H] | 101.8 |
| C-H | [CH2]SCNS(=O)(=O)c1cccc(C(C)C)c1 + hydrogen atom, [H] | 95.4 |
| C-H | CS[CH]NS(=O)(=O)c1cccc(C(C)C)c1 + hydrogen atom, [H] | 92.5 |
| C-H | CSCNS(=O)(=O)c1cccc([C](C)C)c1 + hydrogen atom, [H] | 86.8 |
| C-S | CSCN[S](=O)=O + CC(C)c1c[c]ccc1 | 85.9 |
| C-N | [CH2]SC + CC(C)c1cccc(S([NH])(=O)=O)c1 | 84.8 |
| C-C | C[CH]c1cccc(S(=O)(=O)NCSC)c1 + methyl radical, [CH3] | 76.8 |
| C-S | methyl radical, [CH3] + CC(C)c1cccc(S(=O)(=O)NC[S])c1 | 75.6 |
| N-S | CSC[NH] + CC(C)c1cccc([S](=O)=O)c1 | 74.0 |
| C-S | C[S] + [CH2]NS(=O)(=O)c1cccc(C(C)C)c1 | 69.0 |

CSCNS(=O)(=O)c1cccc(C(F)(F)F)c1

| bond | radicals formed | bond dissociation enthalpy (kcal/mol) |
| --- | --- | --- |
| C-F | CSCNS(=O)(=O)c1cccc([C](F)F)c1 + fluorine atom, [F] | 118.5 |
| C-H | CSCNS(=O)(=O)c1[c]c(C(F)(F)F)ccc1 + hydrogen atom, [H] | 115.5 |
| C-H | CSCNS(=O)(=O)c1[c]ccc(C(F)(F)F)c1 + hydrogen atom, [H] | 114.8 |
| C-H | CSCNS(=O)(=O)c1cc[c]c(C(F)(F)F)c1 + hydrogen atom, [H] | 114.6 |
| C-H | CSCNS(=O)(=O)c1c[c]cc(C(F)(F)F)c1 + hydrogen atom, [H] | 113.8 |
| C-C | CSCNS(=O)(=O)c1c[c]ccc1 + F[C](F)F | 109.5 |
| N-H | CSC[N]S(=O)(=O)c1cccc(C(F)(F)F)c1 + hydrogen atom, [H] | 103.0 |
| C-H | [CH2]SCNS(=O)(=O)c1cccc(C(F)(F)F)c1 + hydrogen atom, [H] | 95.6 |
| C-H | CS[CH]NS(=O)(=O)c1cccc(C(F)(F)F)c1 + hydrogen atom, [H] | 91.2 |
| C-S | CSCN[S](=O)=O + FC(F)(F)c1c[c]ccc1 | 84.5 |
| C-N | [CH2]SC + [NH]S(=O)(=O)c1cccc(C(F)(F)F)c1 | 82.7 |
| C-S | methyl radical, [CH3] + O=S(=O)(NC[S])c1cccc(C(F)(F)F)c1 | 75.8 |
| N-S | CSC[NH] + O=[S](=O)c1cccc(C(F)(F)F)c1 | 74.6 |
| C-S | C[S] + [CH2]NS(=O)(=O)c1cccc(C(F)(F)F)c1 | 68.9 |

CSCNS(=O)(=O)c1cccc(C)c1

| bond | radicals formed | bond dissociation enthalpy (kcal/mol) |
| --- | --- | --- |
| C-H | CSCNS(=O)(=O)c1[c]ccc(C)c1 + hydrogen atom, [H] | 114.6 |
| C-H | CSCNS(=O)(=O)c1[c]c(C)ccc1 + hydrogen atom, [H] | 114.0 |
| C-H | CSCNS(=O)(=O)c1c[c]cc(C)c1 + hydrogen atom, [H] | 113.0 |
| C-H | CSCNS(=O)(=O)c1cc[c]c(C)c1 + hydrogen atom, [H] | 112.9 |
| C-C | CSCNS(=O)(=O)c1c[c]ccc1 + methyl radical, [CH3] | 104.1 |
| N-H | CSC[N]S(=O)(=O)c1cccc(C)c1 + hydrogen atom, [H] | 102.8 |
| C-H | [CH2]SCNS(=O)(=O)c1cccc(C)c1 + hydrogen atom, [H] | 95.4 |
| C-H | CS[CH]NS(=O)(=O)c1cccc(C)c1 + hydrogen atom, [H] | 92.5 |
| C-H | [CH2]c1cccc(S(=O)(=O)NCSC)c1 + hydrogen atom, [H] | 90.0 |
| C-S | CSCN[S](=O)=O + Cc1c[c]ccc1 | 85.6 |
| C-N | [CH2]SC + Cc1cccc(S([NH])(=O)=O)c1 | 82.3 |
| C-S | methyl radical, [CH3] + Cc1cccc(S(=O)(=O)NC[S])c1 | 75.6 |
| N-S | CSC[NH] + Cc1cccc([S](=O)=O)c1 | 73.9 |
| C-S | C[S] + [CH2]NS(=O)(=O)c1cccc(C)c1 | 69.0 |